Geometry, calculated (isolated molecules, Å, at the energy minimum)

25
C8H14O3
C -0.0652 -0.8379 1.7810
C 1.8015 1.5712 -1.4441
H 0.9810 -1.0203 -0.8289
C -0.7104 -0.5426 0.4258
H 0.8750 1.6817 0.4997
H 0.7162 -1.5954 1.6926
C -1.7457 0.5682 0.6001
H 2.0276 2.6302 -1.3727
H 2.3098 0.1390 1.3795
C -1.4022 -1.8124 -0.0697
H -0.6861 -2.6321 -0.1516
O 2.5462 0.4625 0.5086
O 0.6866 1.4154 -2.3281
C 0.3887 -0.1334 -0.5738
H -1.8592 -1.6529 -1.0431
O -1.0977 0.0950 -2.5157
H -1.2898 1.4963 0.9489
H -2.1773 -2.1110 0.6373
H -2.2692 0.7684 -0.3331
H -0.8177 -1.2161 2.4733
C -0.1300 0.4234 -1.8941
H -2.4826 0.2657 1.3445
H 0.3591 0.0621 2.2329
C 1.3786 0.9399 -0.1265
H 2.6627 1.0351 -1.8429

Structure: CC(C)(C)[C@H]1C(=O)OC[C@@H]1O